## Computed reaction enthalpies from bond strengths (gas phase, 298.15 K, bond dissociation enthalpies in kJ/mol, machine-learned potential, ±2 kJ/mol)

CC#CC(C)=Cc1ccncc1 + S → CC#CS + CC=Cc1ccncc1; broken C-C in CC#CC(C)=Cc1ccncc1 564.5, S-H in S 380.5; formed C-S in CC#CS 449.1, C-H in CC=Cc1ccncc1 451.2; ΔH 945.0 - 900.3 = 44.7 kJ/mol

CC(=CB(O)O)c1ccc(Cl)cc1 + S → CS + OB(O)C=Cc1ccc(Cl)cc1; broken C-C in CC(=CB(O)O)c1ccc(Cl)cc1 378.4, S-H in S 380.5; formed C-S in CS 311.1, C-H in OB(O)C=Cc1ccc(Cl)cc1 423.5; ΔH 758.9 - 734.6 = 24.3 kJ/mol

CC(=CC#N)c1ccco1 + N → CC(N)=CC#N + c1ccoc1; broken C-C in CC(=CC#N)c1ccco1 530.6, N-H in N 448.6; formed C-N in CC(N)=CC#N 451.1, C-H in c1ccoc1 501.7; ΔH 979.2 - 952.8 = 26.4 kJ/mol